Bond strengths, calculated (gas phase, 298.15 K, ±0.5 kcal/mol)

**CC(=O)CC1COC(=O)C1**

| bond | radicals formed | bond dissociation enthalpy (kcal/mol) |
| --- | --- | --- |
| C-C | [CH2]C(C)=O + O=C1C[CH]CO1 | 83.4 |
| C-C | C[C]=O (acetyl radical) + [CH2]C1COC(=O)C1 | 85.0 |
| C-C | [CH3] (methyl radical) + O=[C]CC1COC(=O)C1 | 85.7 |
| C-H | CC(=O)[CH]C1COC(=O)C1 + [H] (hydrogen atom) | 93.5 |
| C-H | CC(=O)CC1[CH]C(=O)OC1 + [H] (hydrogen atom) | 95.8 |
| C-H | [CH2]C(=O)CC1COC(=O)C1 + [H] (hydrogen atom) | 96.4 |
| C-H | CC(=O)CC1[CH]OC(=O)C1 + [H] (hydrogen atom) | 97.5 |
| C-H | CC(=O)C[C]1COC(=O)C1 + [H] (hydrogen atom) | 97.6 |

**CC(=O)CC1COC(=O)C1c1ccc(Cl)cc1**

| bond | radicals formed | bond dissociation enthalpy (kcal/mol) |
| --- | --- | --- |
| C-H | CC(=O)CC1COC(=O)[C]1c1ccc(Cl)cc1 + [H] (hydrogen atom) | 82.0 |
| C-C | C[C]=O (acetyl radical) + [CH2]C1COC(=O)C1c1ccc(Cl)cc1 | 84.2 |
| C-C | [CH2]C(C)=O + O=C1OC[CH]C1c1ccc(Cl)cc1 | 84.6 |
| C-C | [CH3] (methyl radical) + O=[C]CC1COC(=O)C1c1ccc(Cl)cc1 | 85.8 |
| C-H | CC(=O)[CH]C1COC(=O)C1c1ccc(Cl)cc1 + [H] (hydrogen atom) | 93.3 |
| C-H | [CH2]C(=O)CC1COC(=O)C1c1ccc(Cl)cc1 + [H] (hydrogen atom) | 96.6 |
| C-H | CC(=O)C[C]1COC(=O)C1c1ccc(Cl)cc1 + [H] (hydrogen atom) | 96.8 |
| C-H | CC(=O)CC1[CH]OC(=O)C1c1ccc(Cl)cc1 + [H] (hydrogen atom) | 96.8 |
| C-Cl | CC(=O)CC1COC(=O)C1c1cc[c]cc1 + [Cl] (chlorine atom) | 97.0 |
| C-C | CC(=O)CC1[CH]C(=O)OC1 + Clc1cc[c]cc1 | 98.6 |
| C-H | CC(=O)CC1COC(=O)C1c1[c]cc(Cl)cc1 + [H] (hydrogen atom) | 112.6 |
| C-H | CC(=O)CC1COC(=O)C1c1c[c]c(Cl)cc1 + [H] (hydrogen atom) | 114.6 |

**CC(=O)NC1C(=O)OCC1CN**

| bond | radicals formed | bond dissociation enthalpy (kcal/mol) |
| --- | --- | --- |
| C-H | CC(=O)N[C]1C(=O)OCC1CN + [H] (hydrogen atom) | 84.4 |
| C-C | CC(=O)NC1[CH]COC1=O + [CH2]N | 84.9 |
| C-N | [CH2]C1COC(=O)C1NC(C)=O + [NH2] (amino radical) | 87.2 |
| C-C | [CH3] (methyl radical) + NCC1COC(=O)C1N[C]=O | 88.3 |
| C-H | CC(=O)NC1C(=O)OCC1[CH]N + [H] (hydrogen atom) | 89.9 |
| C-N | CC([NH])=O + NCC1[CH]C(=O)OC1 | 92.8 |
| C-N | C[C]=O (acetyl radical) + [NH]C1C(=O)OCC1CN | 97.3 |
| C-H | CC(=O)NC1C(=O)O[CH]C1CN + [H] (hydrogen atom) | 97.5 |
| C-H | CC(=O)NC1[C](CN)COC1=O + [H] (hydrogen atom) | 98.1 |
| C-H | [CH2]C(=O)NC1C(=O)OCC1CN + [H] (hydrogen atom) | 98.4 |
| N-H | CC(=O)NC1C(=O)OCC1C[NH] + [H] (hydrogen atom) | 99.5 |
| N-H | CC(=O)[N]C1C(=O)OCC1CN + [H] (hydrogen atom) | 108.1 |